Electron affinities of radicals (calculated, gas phase, 298.15 K, ±2 kJ/mol):

radical: anion, electron affinity (kJ/mol)
[NH]Cc1cc(S)nc(Cc2ccccc2)n1: [NH-]Cc1cc(S)nc(Cc2ccccc2)n1, 137
NCc1cc([S])nc(Cc2ccccc2)n1: NCc1cc([S-])nc(Cc2ccccc2)n1, 312
[NH]N1CC(F)CC1=O: [NH-]N1CC(F)CC1=O, 110
NN1CC(F)[CH]C1=O: NN1CC(F)[CH-]C1=O, 219